Geometry of CC(=O)Oc1ccc(S)s1, C6H6O2S2, computed (isolated molecules, Å, at the energy minimum)

16
C6H6O2S2
C -0.057 3.180 1.252
C -0.153 2.085 0.236
O -0.451 2.206 -0.916
O 0.152 0.892 0.830
C 0.142 -0.280 0.117
C -0.208 -0.584 -1.167
C -0.056 -1.979 -1.416
C 0.395 -2.685 -0.339
S 0.789 -4.391 -0.275
S 0.667 -1.652 1.018
H -0.759 2.989 2.061
H 0.944 3.200 1.678
H -0.283 4.127 0.775
H -0.551 0.135 -1.886
H -0.274 -2.447 -2.364
H -0.297 -4.797 0.396

Rotational constants (GHz): 3.523, 0.466, 0.414